Computed electron affinities of radicals (gas phase, 298.15 K, machine-learned potential, ±0.02 eV):

{"radical": "COC1CC[C](C=O)C1", "anion": "COC1CC[C-](C=O)C1", "electron_affinity_ev": 1.584}
{"radical": "[NH]CCCC(C=O)CC=O", "anion": "[NH-]CCCC(C=O)CC=O", "electron_affinity_ev": 1.316}
{"radical": "NCCC[C](C=O)CC=O", "anion": "NCCC[C-](C=O)CC=O", "electron_affinity_ev": 2.187}
{"radical": "NCCCC([CH]C=O)C=O", "anion": "NCCCC(C=O)[CH-]C=O", "electron_affinity_ev": 2.401}
{"radical": "[NH]C1CCCC(Cc2ccccc2)N1", "anion": "[NH-]C1CCCC(Cc2ccccc2)N1", "electron_affinity_ev": 1.133}
{"radical": "NC1CCCC(Cc2ccccc2)[N]1", "anion": "NC1CCCC(Cc2ccccc2)[N-]1", "electron_affinity_ev": 1.305}
{"radical": "C=Cc1cc([O])cc(C(=O)OC)c1", "anion": "C=Cc1cc([O-])cc(C(=O)OC)c1", "electron_affinity_ev": 2.644}
{"radical": "O=C1C=C(CCl)[N]C(=O)N1", "anion": "O=c1cc(CCl)[n-]c(=O)[nH]1", "electron_affinity_ev": 3.699}
{"radical": "O=C1C=C(CCl)NC(=O)[N]1", "anion": "O=c1cc(CCl)[nH]c(=O)[n-]1", "electron_affinity_ev": 4.043}
{"radical": "O=C1[CH]CC(c2ccccc2)CC1", "anion": "O=C1[CH-]CC(c2ccccc2)CC1", "electron_affinity_ev": 1.721}